**Vibrations, calculated (gas phase, harmonic)**

CN[C@H](B(O)O)C(=O)[C@]1(Cl)CN[C@@H](OC)O1, C7H14BClN2O5:

Vibrational wavenumbers, cm⁻¹: 35, 45, 69, 76, 90, 111, 121, 141, 156, 170, 181, 187, 220, 262, 294, 321, 343, 363, 369, 387, 440, 453, 527, 561, 590, 635, 636, 680, 705, 716, 745, 832, 838, 856, 893, 902, 950, 1000, 1017, 1031, 1048, 1069, 1109, 1137, 1141, 1157, 1167, 1176, 1179, 1199, 1225, 1262, 1285, 1294, 1318, 1333, 1369, 1392, 1414, 1455, 1464, 1478, 1492, 1493, 1500, 1505, 1511, 1524, 1526, 1773, 3006, 3034, 3047, 3074, 3090, 3115, 3117, 3130, 3164, 3180, 3520, 3525, 3739, 3849
Zero-point energy: 625.3 kJ/mol
Entropy at 298.15 K (vibrations below 60 cm^-1 counted as 60): 554.4 J/(mol K)
Rotational constants (GHz): 0.595, 0.426, 0.361

CN[C@H](B(O)O)C(=O)[C@@]1(Cl)CN[C@H](OC)O1, C7H14BClN2O5:

Vibrational wavenumbers, cm⁻¹: 26, 37, 57, 68, 95, 113, 134, 149, 167, 179, 203, 211, 245, 274, 308, 325, 341, 361, 384, 402, 459, 471, 509, 546, 568, 613, 667, 676, 722, 749, 820, 825, 865, 882, 931, 949, 963, 998, 1003, 1036, 1043, 1078, 1104, 1129, 1146, 1150, 1160, 1166, 1186, 1196, 1204, 1236, 1248, 1285, 1338, 1347, 1367, 1374, 1406, 1450, 1459, 1466, 1482, 1495, 1495, 1500, 1513, 1523, 1529, 1762, 2912, 2964, 3019, 3068, 3086, 3100, 3108, 3130, 3163, 3181, 3522, 3569, 3718, 3856
Zero-point energy: 625.4 kJ/mol
Entropy at 298.15 K (vibrations below 60 cm^-1 counted as 60): 550.4 J/(mol K)
Rotational constants (GHz): 0.811, 0.309, 0.280

CN[C@H](B(O)O)c1cncc([C@](N)(O)OCN)c1, C9H17BN4O4:

Vibrational wavenumbers, cm⁻¹: 17, 24, 46, 59, 76, 87, 103, 134, 156, 181, 200, 210, 228, 244, 277, 295, 305, 336, 361, 367, 378, 432, 436, 454, 459, 508, 530, 556, 574, 584, 624, 635, 660, 664, 733, 744, 787, 832, 851, 873, 911, 924, 949, 978, 980, 982, 1004, 1025, 1031, 1039, 1042, 1044, 1138, 1148, 1157, 1161, 1167, 1188, 1203, 1242, 1262, 1266, 1306, 1316, 1338, 1351, 1378, 1392, 1408, 1424, 1437, 1456, 1460, 1478, 1495, 1507, 1510, 1528, 1617, 1642, 1655, 1680, 2876, 2972, 3069, 3074, 3125, 3135, 3143, 3169, 3210, 3505, 3528, 3562, 3603, 3616, 3829, 3841, 3853
Zero-point energy: 755.8 kJ/mol
Entropy at 298.15 K (vibrations below 60 cm^-1 counted as 60): 586.4 J/(mol K)
Rotational constants (GHz): 0.679, 0.236, 0.217